**Bond dissociation enthalpies (calculated, isolated molecules, 298.15 K, ±2 kJ/mol)**

**CC(C)c1ccnc([N+](=O)[O-])c1**

bond: radicals formed | bond dissociation enthalpy (kJ/mol)
C-H: CC(C)c1[c]c([N+](=O)[O-])ncc1 + [H] (hydrogen atom) | 479.0
C-H: CC(C)c1[c]cnc([N+](=O)[O-])c1 + [H] (hydrogen atom) | 476.0
C-H: CC(C)c1c[c]nc([N+](=O)[O-])c1 + [H] (hydrogen atom) | 454.7
C-C: C[CH]C (isopropyl radical) + O=[N+]([O-])c1c[c]ccn1 | 430.0
C-H: [CH2]C(C)c1ccnc([N+](=O)[O-])c1 + [H] (hydrogen atom) | 426.5
C-H: C[C](C)c1ccnc([N+](=O)[O-])c1 + [H] (hydrogen atom) | 361.8
C-C: [CH3] (methyl radical) + C[CH]c1ccnc([N+](=O)[O-])c1 | 323.3
C-N: CC(C)c1c[c]ncc1 + O=[N+][O-] | 279.7

**CC(C)c1ccncc1**

C-H: CC(C)c1[c]cncc1 + [H] (hydrogen atom) | 472.9
C-H: CC(C)c1c[c]ncc1 + [H] (hydrogen atom) | 448.0
C-H: [CH2]C(C)c1ccncc1 + [H] (hydrogen atom) | 425.5
C-C: C[CH]C (isopropyl radical) + [c]1ccncc1 | 421.5
C-H: C[C](C)c1ccncc1 + [H] (hydrogen atom) | 363.4
C-C: [CH3] (methyl radical) + C[CH]c1ccncc1 | 323.3

**CCc1cc(C#N)ccn1**

C-C: CCc1c[c]ccn1 + [C]#N | 549.0
C-H: CCc1cc(C#N)[c]cn1 + [H] (hydrogen atom) | 482.7
C-H: CCc1[c]c(C#N)ccn1 + [H] (hydrogen atom) | 479.1
C-H: CCc1cc(C#N)c[c]n1 + [H] (hydrogen atom) | 450.3
C-H: [CH2]Cc1cc(C#N)ccn1 + [H] (hydrogen atom) | 427.0
C-C: [CH2]C (ethyl radical) + N#Cc1c[c]ncc1 | 419.4
C-H: C[CH]c1cc(C#N)ccn1 + [H] (hydrogen atom) | 366.0
C-C: [CH3] (methyl radical) + [CH2]c1cc(C#N)ccn1 | 331.8

**CCc1cc(C(=O)OC)ccn1**

C-H: CCc1cc(C(=O)OC)[c]cn1 + [H] (hydrogen atom) | 479.6
C-H: CCc1[c]c(C(=O)OC)ccn1 + [H] (hydrogen atom) | 476.2
C-H: CCc1cc(C(=O)OC)c[c]n1 + [H] (hydrogen atom) | 449.0
C-C: CCc1c[c]ccn1 + CO[C]=O | 442.6
C-H: [CH2]Cc1cc(C(=O)OC)ccn1 + [H] (hydrogen atom) | 426.6
C-O: CCc1cc([C]=O)ccn1 + C[O] (methoxy radical) | 424.3
C-C: [CH2]C (ethyl radical) + COC(=O)c1c[c]ncc1 | 416.3
C-H: [CH2]OC(=O)c1ccnc(CC)c1 + [H] (hydrogen atom) | 415.7
C-O: CCc1cc(C([O])=O)ccn1 + [CH3] (methyl radical) | 370.2
C-H: C[CH]c1cc(C(=O)OC)ccn1 + [H] (hydrogen atom) | 366.2
C-C: [CH3] (methyl radical) + [CH2]c1cc(C(=O)OC)ccn1 | 330.9

**CCc1cc(C(C)(C)C)ccn1**

C-H: CCc1cc(C(C)(C)C)[c]cn1 + [H] (hydrogen atom) | 470.2
C-H: CCc1[c]c(C(C)(C)C)ccn1 + [H] (hydrogen atom) | 466.7
C-H: CCc1cc(C(C)(C)C)c[c]n1 + [H] (hydrogen atom) | 446.3
C-H: [CH2]C(C)(C)c1ccnc(CC)c1 + [H] (hydrogen atom) | 428.9
C-H: [CH2]Cc1cc(C(C)(C)C)ccn1 + [H] (hydrogen atom) | 426.0
C-C: [CH2]C (ethyl radical) + CC(C)(C)c1c[c]ncc1 | 413.0
C-C: CCc1c[c]ccn1 + C[C](C)C (tert-butyl radical) | 412.0
C-H: C[CH]c1cc(C(C)(C)C)ccn1 + [H] (hydrogen atom) | 367.7
C-C: [CH3] (methyl radical) + [CH2]c1cc(C(C)(C)C)ccn1 | 330.4
C-C: CCc1cc([C](C)C)ccn1 + [CH3] (methyl radical) | 319.0

**CCc1cc(C(N)=O)ccn1**

C-H: CCc1cc(C(N)=O)[c]cn1 + [H] (hydrogen atom) | 467.6
N-H: CCc1cc(C([NH])=O)ccn1 + [H] (hydrogen atom) | 464.8
C-H: CCc1[c]c(C(N)=O)ccn1 + [H] (hydrogen atom) | 464.1
C-H: CCc1cc(C(N)=O)c[c]n1 + [H] (hydrogen atom) | 448.0
C-H: [CH2]Cc1cc(C(N)=O)ccn1 + [H] (hydrogen atom) | 426.7
C-C: [CH2]C (ethyl radical) + NC(=O)c1c[c]ncc1 | 415.8
C-N: CCc1cc([C]=O)ccn1 + [NH2] (amino radical) | 415.0
C-C: CCc1c[c]ccn1 + N[C]=O | 413.6
C-H: C[CH]c1cc(C(N)=O)ccn1 + [H] (hydrogen atom) | 366.3
C-C: [CH3] (methyl radical) + [CH2]c1cc(C(N)=O)ccn1 | 331.1

**CCc1cc(C)ccn1**

C-H: CCc1cc(C)[c]cn1 + [H] (hydrogen atom) | 474.6
C-H: CCc1[c]c(C)ccn1 + [H] (hydrogen atom) | 471.2
C-H: CCc1cc(C)c[c]n1 + [H] (hydrogen atom) | 446.8
C-C: CCc1c[c]ccn1 + [CH3] (methyl radical) | 431.5
C-H: [CH2]Cc1cc(C)ccn1 + [H] (hydrogen atom) | 426.1
C-C: [CH2]C (ethyl radical) + Cc1c[c]ncc1 | 413.5
C-H: [CH2]c1ccnc(CC)c1 + [H] (hydrogen atom) | 379.5
C-H: C[CH]c1cc(C)ccn1 + [H] (hydrogen atom) | 366.5
C-C: [CH3] (methyl radical) + [CH2]c1cc(C)ccn1 | 330.7

**CCc1cc(C2CC2)ccn1**

C-H: CCc1cc(C2CC2)[c]cn1 + [H] (hydrogen atom) | 472.6
C-C: CCc1c[c]ccn1 + [CH]1CC1 | 471.7
C-H: CCc1[c]c(C2CC2)ccn1 + [H] (hydrogen atom) | 469.1
C-H: CCc1cc(C2[CH]C2)ccn1 + [H] (hydrogen atom) | 453.7
C-H: CCc1cc(C2CC2)c[c]n1 + [H] (hydrogen atom) | 447.0
C-H: [CH2]Cc1cc(C2CC2)ccn1 + [H] (hydrogen atom) | 426.0
C-C: [CH2]C (ethyl radical) + [c]1cc(C2CC2)ccn1 | 413.5
C-H: CCc1cc([C]2CC2)ccn1 + [H] (hydrogen atom) | 413.0
C-H: C[CH]c1cc(C2CC2)ccn1 + [H] (hydrogen atom) | 367.8
C-C: [CH3] (methyl radical) + [CH2]c1cc(C2CC2)ccn1 | 330.8